# Conformers (computed, gas phase, atoms numbered as in the SMILES, hydrogens last, ±0.4 kJ/mol)

## CC(C)(C)C[C@@H](Br)c1ccc(N)cc1

conformer	shape	relative energy (kJ/mol)
1	C1-C2-C5-C6 -169°; C2-C5-C6-Br7 170°; C5-C6-C8-C9 -53°; C10-C11-N12-H29 -27°	0.0
2	C1-C2-C5-C6 -50°; C2-C5-C6-Br7 171°; C5-C6-C8-C9 126°; C10-C11-N12-H29 -156°	0.4
3	C1-C2-C5-C6 66°; C2-C5-C6-Br7 91°; C5-C6-C8-C9 139°; C10-C11-N12-H29 27°	6.9
4	C1-C2-C5-C6 -72°; C2-C5-C6-Br7 -80°; C5-C6-C8-C9 74°; C10-C11-N12-H29 156°	18.7

## c1ccc(Oc2ccc(C3CC3)o2)cc1

conformer	shape	relative energy (kJ/mol)
1	C3-C4-O5-C6 168°; C4-O5-C6-C7 110°; C8-C9-C10-C11 145°	0.0
2	C3-C4-O5-C6 -13°; C4-O5-C6-C7 112°; C8-C9-C10-C11 -19°	2.0
3	C3-C4-O5-C6 -6°; C4-O5-C6-C7 109°; C8-C9-C10-C11 95°	2.2
4	C3-C4-O5-C6 98°; C4-O5-C6-C7 -1°; C8-C9-C10-C11 23°	6.9
5	C3-C4-O5-C6 -77°; C4-O5-C6-C7 -5°; C8-C9-C10-C11 -36°	12.5

## COC(=O)C1CCN(S)CC1

conformer	shape	relative energy (kJ/mol)
1	C1-O2-C3-O4 -1°; O2-C3-C5-C6 -65°; C7-N8-S9-H20 65°; C3 on C5 equatorial; S9 on N8 equatorial	0.0
2	C1-O2-C3-O4 -1°; O2-C3-C5-C6 173°; C7-N8-S9-H20 -63°; C3 on C5 axial; S9 on N8 equatorial	1.3
3	C1-O2-C3-O4 0°; O2-C3-C5-C6 -61°; C7-N8-S9-H20 -64°; C3 on C5 equatorial; S9 on N8 equatorial	2.8
4	C1-O2-C3-O4 0°; O2-C3-C5-C6 -175°; C7-N8-S9-H20 -66°; C3 on C5 axial; S9 on N8 axial	9.4
5	C1-O2-C3-O4 0°; O2-C3-C5-C6 173°; C7-N8-S9-H20 118°; C3 on C5 equatorial; S9 on N8 equatorial	10.8

## Cc1cc(S(=O)(=O)Nc2ccnnc2)ncn1

conformer	shape	relative energy (kJ/mol)
1	C3-C4-S5-O6 22°; C4-S5-N8-C9 -62°; S5-N8-C9-C10 -55°	0.0
2	C3-C4-S5-O6 115°; C4-S5-N8-C9 58°; S5-N8-C9-C10 50°	0.0
3	C3-C4-S5-O6 114°; C4-S5-N8-C9 60°; S5-N8-C9-C10 52°	0.3
4	C3-C4-S5-O6 19°; C4-S5-N8-C9 -60°; S5-N8-C9-C10 125°	3.0
5	C3-C4-S5-O6 114°; C4-S5-N8-C9 56°; S5-N8-C9-C10 -131°	3.3

## C=CCC[C@@H](C)OC(=O)CC

conformer	shape	relative energy (kJ/mol)
1	C1-C2-C3-C4 119°; C2-C3-C4-C5 179°; C3-C4-C5-C6 177°; C4-C5-O7-C8 155°; C5-O7-C8-O9 0°	0.0
2	C1-C2-C3-C4 117°; C2-C3-C4-C5 -62°; C3-C4-C5-C6 180°; C4-C5-O7-C8 155°; C5-O7-C8-O9 1°	1.0
3	C1-C2-C3-C4 -124°; C2-C3-C4-C5 58°; C3-C4-C5-C6 64°; C4-C5-O7-C8 82°; C5-O7-C8-O9 1°	1.3
4	C1-C2-C3-C4 9°; C2-C3-C4-C5 69°; C3-C4-C5-C6 66°; C4-C5-O7-C8 81°; C5-O7-C8-O9 1°	2.3
5	C1-C2-C3-C4 -119°; C2-C3-C4-C5 -178°; C3-C4-C5-C6 177°; C4-C5-O7-C8 153°; C5-O7-C8-O9 0°	3.1

## N[C@@H]1NCNCC[C@@H]1/N=C/c1ccccn1

conformer	shape	relative energy (kJ/mol)
1	H17-N1-C2-N3 68°; C7-C8-N9-C10 105°; N9-C10-C11-C12 -1°	0.0
2	H17-N1-C2-N3 -67°; C7-C8-N9-C10 124°; N9-C10-C11-C12 2°	5.7
3	H17-N1-C2-N3 -51°; C7-C8-N9-C10 120°; N9-C10-C11-C12 0°	10.8
4	H17-N1-C2-N3 -173°; C7-C8-N9-C10 114°; N9-C10-C11-C12 0°	11.8